## Computed bond strengths (isolated molecules, 298.15 K, machine-learned potential, ±0.02 eV)

### N#CC=CCCN

bond: radicals formed | bond dissociation enthalpy (eV)
C-C: [CH2]C=CC#N + [CH2]N | 2.880
C-H: N#CC=C[CH]CN + hydrogen atom ([H]) | 3.667
C-N: [CH2]CC=CC#N + amino radical ([NH2]) | 3.758
C-H: N#CC=CC[CH]N + hydrogen atom ([H]) | 3.996
N-H: N#CC=CCC[NH] + hydrogen atom ([H]) | 4.329
C-C: [CH]=CC#N + [CH2]CN | 4.585
C-H: N#C[C]=CCCN + hydrogen atom ([H]) | 4.650
C-H: N#CC=[C]CCN + hydrogen atom ([H]) | 4.755
C-C: [C]#N + [CH]=CCCN | 5.791

### CNC1CCCCCC1

C-N: C[NH] + [CH]1CCCCCC1 | 3.464
C-N: methyl radical ([CH3]) + [NH]C1CCCCCC1 | 3.512
C-H: CN[C]1CCCCCC1 + hydrogen atom ([H]) | 3.878
C-H: [CH2]NC1CCCCCC1 + hydrogen atom ([H]) | 3.990
N-H: C[N]C1CCCCCC1 + hydrogen atom ([H]) | 4.089
C-H: CNC1CC[CH]CCC1 + hydrogen atom ([H]) | 4.170
C-H: CNC1C[CH]CCCC1 + hydrogen atom ([H]) | 4.172
C-H: CNC1[CH]CCCCC1 + hydrogen atom ([H]) | 4.220